## Calculated conformers of Nc1ccc(C(=O)C(=O)C=O)cc1 (isolated molecules, atoms numbered as in the SMILES, hydrogens last, ±0.004 eV)

conformer,shape,ΔE (eV)
1,H14-N1-C2-C3 160°; C4-C5-C6-O7 -2°; C5-C6-C8-O9 58°; C6-C8-C10-O11 28°,0.000
2,H14-N1-C2-C3 -161°; C4-C5-C6-O7 -178°; C5-C6-C8-O9 39°; C6-C8-C10-O11 -168°,0.058